**Bond strengths of Cc1cc(CO)n[nH]1 (computed, gas phase, 298.15 K, ±0.02 eV)**

bond	radicals formed	bond dissociation enthalpy (eV)
C-C	[CH3] + OCc1c[c][nH]n1	4.830
C-C	Cc1c[c]n[nH]1 + [CH2]O	4.566
C-O	[CH2]c1cc(C)[nH]n1 + [OH]	3.636
C-H	[CH2]c1cc(CO)n[nH]1 + [H]	3.909
C-H	Cc1[c]c(CO)n[nH]1 + [H]	5.232
C-H	Cc1cc([CH]O)n[nH]1 + [H]	3.610
O-H	Cc1cc(C[O])n[nH]1 + [H]	4.598
N-H	CC1=CC(CO)=N[N]1 + [H]	4.507